Calculated positions (Å), relaxed molecules. Atoms in the order of the SMILES, hydrogens last

atom x y z
C1 2.493 -2.835 -2.145
C2 1.498 -1.880 -1.547
C3 1.712 -0.504 -1.584
C4 0.780 0.388 -1.064
C5 -0.397 -0.081 -0.485
C6 -1.400 0.828 0.172
C7 -1.382 2.285 -0.278
O8 -1.141 2.725 -1.363
O9 -1.715 3.079 0.767
C10 -2.000 2.286 1.932
C11 -1.297 0.954 1.699
C12 0.142 1.004 2.169
F13 0.156 1.233 3.539
C14 -0.619 -1.457 -0.451
C15 0.315 -2.343 -0.972
H16 2.245 -3.046 -3.186
H17 2.502 -3.781 -1.609
H18 3.497 -2.417 -2.124
H19 2.620 -0.120 -2.030
H20 0.967 1.450 -1.128
H21 -2.407 0.471 -0.067
H22 -1.627 2.824 2.798
H23 -3.080 2.165 2.013
H24 -1.805 0.140 2.214
H25 0.693 1.817 1.691
H26 0.656 0.064 1.980
H27 -1.531 -1.841 -0.010
H28 0.122 -3.408 -0.930

Bonds of each atom but hydrogen, with their lengths:
C1: C2 1.503, H16 1.091, H17 1.087, H18 1.088
C2: C1 1.503, C3 1.393, C15 1.394
C3: C2 1.393, C4 1.391, H19 1.082
C4: C3 1.391, C5 1.393, H20 1.080
C5: C4 1.393, C6 1.505, C14 1.394
C6: C5 1.505, C7 1.525, C11 1.536, H21 1.095
C7: C6 1.525, O8 1.195, O9 1.354
O8: C7 1.195
O9: C7 1.354, C10 1.438
C10: O9 1.438, C11 1.524, H22 1.086, H23 1.090
C11: C6 1.536, C10 1.524, C12 1.515, H24 1.089
C12: C11 1.515, F13 1.389, H25 1.092, H26 1.088
F13: C12 1.389
C14: C5 1.394, C15 1.389, H27 1.083
C15: C2 1.394, C14 1.389, H28 1.083

Double bond: C7=O8
Aromatic bonds: C2:C3, C2:C15, C3:C4, C4:C5, C5:C14, C14:C15

SMILES: Cc1ccc([C@@H]2C(=O)OC[C@@H]2CF)cc1

---

atom x y z
C1 -1.821 -0.365 -1.787
C2 -1.040 -0.711 -0.525
C3 -1.962 -0.775 0.686
C4 0.086 0.281 -0.313
C5 1.249 0.308 -1.331
C6 2.227 0.532 -0.157
C7 1.134 0.015 0.800
C8 0.952 0.728 2.111
Cl9 2.384 0.500 3.164
H10 -2.604 -1.099 -1.977
H11 -2.296 0.612 -1.683
H12 -1.169 -0.332 -2.660
H13 -0.583 -1.698 -0.663
H14 -2.774 -1.484 0.522
H15 -1.425 -1.085 1.582
H16 -2.407 0.204 0.879
H17 -0.329 1.289 -0.191
H18 1.385 -0.676 -1.782
H19 1.221 1.058 -2.118
H20 3.176 0.005 -0.171
H21 2.413 1.594 0.013
H22 1.240 -1.060 0.968
H23 0.095 0.361 2.670
H24 0.850 1.800 1.962

Bonds of each atom but hydrogen, with their lengths:
C1: C2 1.524, H10 1.090, H11 1.091, H12 1.090
C2: C1 1.524, C3 1.523, C4 1.516, H13 1.096
C3: C2 1.523, H14 1.090, H15 1.090, H16 1.093
C4: C2 1.516, C5 1.546, C7 1.552, H17 1.097
C5: C4 1.546, C6 1.544, H18 1.091, H19 1.087
C6: C5 1.544, C7 1.542, H20 1.086, H21 1.091
C7: C4 1.552, C6 1.542, C8 1.503, H22 1.093
C8: C7 1.503, Cl9 1.792, H23 1.087, H24 1.087
Cl9: C8 1.792

SMILES: CC(C)[C@@H]1CC[C@H]1CCl

---

atom x y z
C1 -2.488 -0.112 0.205
C2 -1.195 0.692 0.214
C3 -0.029 -0.138 -0.228
O4 0.463 -1.091 0.734
C5 1.299 0.006 0.357
C6 2.524 -0.386 -0.406
Cl7 3.195 1.046 -1.236
H8 -2.403 -0.975 0.864
H9 -2.715 -0.474 -0.798
H10 -3.328 0.493 0.541
H11 -1.278 1.556 -0.449
H12 -0.990 1.068 1.217
H13 -0.083 -0.543 -1.235
H14 1.444 0.755 1.129
H15 2.284 -1.129 -1.160
H16 3.299 -0.767 0.251

Bonds of each atom but hydrogen, with their lengths:
C1: C2 1.523, H8 1.089, H9 1.090, H10 1.088
C2: C1 1.523, C3 1.498, H11 1.092, H12 1.091
C3: C2 1.498, O4 1.441, C5 1.458, H13 1.087
O4: C3 1.441, C5 1.430
C5: C3 1.458, O4 1.430, C6 1.495, H14 1.085
C6: C5 1.495, Cl7 1.786, H15 1.085, H16 1.085
Cl7: C6 1.786

SMILES: CC[C@@H]1O[C@H]1CCl

---

atom x y z
C1 -2.498 -0.834 -2.587
C2 -2.145 -0.945 -1.133
O3 -2.876 -1.360 -0.270
O4 -0.889 -0.515 -0.914
C5 -0.411 -0.594 0.460
C6 0.098 -1.997 0.738
Si7 0.883 0.779 0.629
C8 2.301 0.425 -0.530
C9 0.069 2.398 0.189
C10 1.474 0.800 2.401
H11 -2.347 0.188 -2.928
H12 -1.841 -1.477 -3.170
H13 -3.531 -1.130 -2.733
H14 -1.262 -0.387 1.114
H15 0.471 -2.063 1.761
H16 -0.700 -2.728 0.624
H17 0.912 -2.256 0.061
H18 2.797 -0.513 -0.280
H19 1.949 0.356 -1.560
H20 3.050 1.218 -0.482
H21 -0.792 2.592 0.830
H22 -0.278 2.385 -0.844
H23 0.763 3.232 0.302
H24 1.972 -0.133 2.668
H25 2.187 1.610 2.558
H26 0.645 0.949 3.094

Bonds of each atom but hydrogen, with their lengths:
C1: C2 1.500, H11 1.088, H12 1.089, H13 1.084
C2: C1 1.500, O3 1.205, O4 1.346
O3: C2 1.205
O4: C2 1.346, C5 1.457
C5: O4 1.457, C6 1.518, Si7 1.894, H14 1.093
C6: C5 1.518, H15 1.091, H16 1.088, H17 1.090
Si7: C5 1.894, C8 1.865, C9 1.865, C10 1.868
C8: Si7 1.865, H18 1.090, H19 1.091, H20 1.092
C9: Si7 1.865, H21 1.091, H22 1.090, H23 1.091
C10: Si7 1.868, H24 1.091, H25 1.090, H26 1.091

Double bond: C2=O3

SMILES: CC(=O)O[C@@H](C)[Si](C)(C)C

---

atom x y z
N1 -0.851 0.129 3.576
C2 -1.019 -0.090 2.453
C3 -1.177 -0.354 1.025
C4 0.153 -0.249 0.273
C5 -0.055 -0.664 -1.181
N6 1.173 -0.497 -1.949
C7 0.781 1.126 0.407
Cl8 -0.200 2.394 -0.398
H9 -1.597 -1.353 0.902
H10 -1.894 0.360 0.617
H11 0.871 -0.940 0.722
H12 -0.902 -0.103 -1.592
H13 -0.328 -1.720 -1.196
H14 1.146 -1.064 -2.785
H15 1.265 0.462 -2.258
H16 1.758 1.143 -0.063
H17 0.873 1.421 1.448

Bonds of each atom but hydrogen, with their lengths:
N1: C2 1.156
C2: N1 1.156, C3 1.461
C3: C2 1.461, C4 1.531, H9 1.091, H10 1.091
C4: C3 1.531, C5 1.526, C7 1.518, H11 1.093
C5: C4 1.526, N6 1.458, H12 1.096, H13 1.091
N6: C5 1.458, H14 1.011, H15 1.012
C7: C4 1.518, Cl8 1.794, H16 1.084, H17 1.086
Cl8: C7 1.794

Triple bond: N1#C2

SMILES: N#CC[C@@H](CN)CCl

---

atom x y z
N1 -0.556 -2.454 4.583
C2 0.427 -1.531 4.659
O3 0.572 -0.771 5.595
C4 1.434 -1.533 3.513
C5 0.866 -1.792 2.141
O6 0.067 -2.640 1.856
O7 1.410 -0.913 1.264
N8 1.012 -1.166 -0.084
C9 1.299 -0.139 -0.780
C10 0.975 -0.143 -2.237
C11 -0.100 0.876 -2.537
C12 0.172 2.009 -3.299
C13 -0.825 2.946 -3.553
C14 -2.103 2.757 -3.043
C15 -2.382 1.628 -2.277
C16 -1.386 0.696 -2.024
H17 -0.717 -2.939 3.716
H18 -1.265 -2.429 5.293
H19 2.151 -2.332 3.711
H20 1.967 -0.588 3.540
H21 1.736 0.746 -0.326
H22 1.875 0.096 -2.805
H23 0.650 -1.145 -2.518
H24 1.166 2.156 -3.702
H25 -0.602 3.820 -4.148
H26 -2.878 3.484 -3.237
H27 -3.375 1.477 -1.878
H28 -1.599 -0.181 -1.423

Bonds of each atom but hydrogen, with their lengths:
N1: C2 1.351, H17 1.006, H18 1.004
C2: N1 1.351, O3 1.214, C4 1.526
O3: C2 1.214
C4: C2 1.526, C5 1.507, H19 1.092, H20 1.085
C5: C4 1.507, O6 1.199, O7 1.356
O6: C5 1.199
O7: C5 1.356, N8 1.428
N8: O7 1.428, C9 1.273
C9: N8 1.273, C10 1.493, H21 1.086
C10: C9 1.493, C11 1.511, H22 1.091, H23 1.090
C11: C10 1.511, C12 1.392, C16 1.396
C12: C11 1.392, C13 1.392, H24 1.083
C13: C12 1.392, C14 1.389, H25 1.081
C14: C13 1.389, C15 1.393, H26 1.080
C15: C14 1.393, C16 1.387, H27 1.081
C16: C11 1.396, C15 1.387, H28 1.084

Double bonds: C2=O3, C5=O6, N8=C9
Aromatic bonds: C11:C12, C11:C16, C12:C13, C13:C14, C14:C15, C15:C16

SMILES: NC(=O)CC(=O)O/N=C/Cc1ccccc1

---

atom x y z
C1 0.242 -3.393 2.226
Si2 0.390 -1.535 2.322
C3 2.123 -1.061 2.828
C4 -0.857 -0.838 3.520
C5 0.069 -0.833 0.618
C6 -0.905 0.042 0.333
C7 -1.151 0.618 -1.008
O8 -2.000 1.462 -1.208
O9 -0.351 0.118 -1.954
C10 -0.533 0.612 -3.298
C11 0.435 1.735 -3.605
C12 0.216 2.989 -2.772
O13 -1.074 3.536 -2.945
H14 0.932 -3.803 1.487
H15 -0.767 -3.694 1.946
H16 0.477 -3.850 3.189
H17 2.236 0.023 2.876
H18 2.858 -1.442 2.117
H19 2.366 -1.468 3.810
H20 -0.794 0.250 3.574
H21 -0.677 -1.229 4.522
H22 -1.876 -1.104 3.239
H23 0.702 -1.135 -0.212
H24 -1.590 0.415 1.085
H25 -1.565 0.933 -3.422
H26 -0.342 -0.246 -3.935
H27 0.316 1.989 -4.661
H28 1.458 1.379 -3.460
H29 0.926 3.753 -3.085
H30 0.412 2.779 -1.716
H31 -1.676 3.000 -2.414

Bonds of each atom but hydrogen, with their lengths:
C1: Si2 1.866, H14 1.091, H15 1.090, H16 1.092
Si2: C1 1.866, C3 1.867, C4 1.864, C5 1.871
C3: Si2 1.867, H17 1.091, H18 1.091, H19 1.090
C4: Si2 1.864, H20 1.091, H21 1.091, H22 1.090
C5: Si2 1.871, C6 1.340, H23 1.087
C6: C5 1.340, C7 1.480, H24 1.083
C7: C6 1.480, O8 1.214, O9 1.336
O8: C7 1.214
O9: C7 1.336, C10 1.443
C10: O9 1.443, C11 1.514, H25 1.088, H26 1.086
C11: C10 1.514, C12 1.521, H27 1.093, H28 1.093
C12: C11 1.521, O13 1.412, H29 1.089, H30 1.094
O13: C12 1.412, H31 0.965

Double bonds: C5=C6, C7=O8

SMILES: C[Si](C)(C)/C=C/C(=O)OCCCO

---

atom x y z
O1 0.451 -0.569 1.762
C2 0.207 -0.624 0.606
F3 0.379 -1.757 -0.090
C4 -0.326 0.473 -0.262
Br5 1.040 1.019 -1.519
H6 -1.173 0.127 -0.845
H7 -0.577 1.331 0.347

Bonds of each atom but hydrogen, with their lengths:
O1: C2 1.183
C2: O1 1.183, F3 1.341, C4 1.497
F3: C2 1.341
C4: C2 1.497, Br5 1.935, H6 1.085, H7 1.082
Br5: C4 1.935

Double bond: O1=C2

SMILES: O=C(F)CBr